A distorted molecule, calculated positions (Å) and forces (eV/Å, ±0.009). Atoms in the order of the SMILES, hydrogens last

CC(=O)OCNC(=O)Cc1ccc(F)cc1

Energy above the relaxed shape: 3.058 eV

28
positions, forces
C 1.914 1.356 -2.055 -5.157 0.819 8.820
C 0.302 0.937 -2.052 3.897 4.597 0.454
O -0.575 1.738 -1.729 0.650 -2.057 -0.362
O 0.233 -0.263 -2.527 -1.483 -0.811 0.616
C -1.148 -0.695 -2.431 0.865 -4.406 -4.857
N -1.664 -0.851 -1.203 -0.897 4.103 2.972
C -1.256 -1.819 -0.381 -2.275 -3.028 2.230
O -0.979 -2.935 -0.751 1.378 -0.528 -1.030
C -1.562 -1.680 1.108 3.207 4.272 -1.142
C -0.501 -0.553 1.596 0.283 -6.363 -2.193
C 0.882 -0.946 1.460 -2.444 7.339 2.710
C 1.802 0.032 1.824 1.931 -0.102 -0.644
C 1.405 1.349 2.184 -1.787 -1.170 0.851
F 2.279 2.281 2.564 0.485 -0.152 -0.275
C 0.057 1.621 2.372 -0.795 -1.629 -1.664
C -0.938 0.618 1.959 2.272 4.103 1.882
H 1.943 2.423 -1.810 0.237 -0.338 -0.542
H 2.311 0.788 -1.092 -0.465 0.994 -2.261
H 2.243 1.041 -2.888 2.989 -2.041 -5.838
H -1.081 -1.783 -2.935 -0.315 2.478 1.018
H -1.727 -0.046 -3.046 -0.428 0.443 -0.274
H -1.826 0.076 -0.715 0.184 -1.506 -0.773
H -1.374 -2.570 1.571 0.454 -2.304 1.028
H -2.517 -1.322 1.321 -1.690 0.524 0.106
H 1.175 -1.824 1.186 1.485 -5.193 -1.629
H 2.905 -0.213 1.756 -1.372 0.473 0.165
H -0.279 2.580 2.651 -0.107 0.909 0.423
H -1.971 0.791 2.007 -1.104 0.571 0.213

Bond to hydrogen, length, relaxed length, force on H away from its neighbour:
C1–H17 1.095 1.083 -0.444
C1–H18 1.186 1.089 -2.467
C1–H19 0.949 1.087 6.835
C5–H20 1.201 1.082 -2.690
C5–H21 1.065 1.085 0.661
N6–H22 1.060 1.008 -1.701
C9–H23 1.021 1.087 2.559
C9–H24 1.042 1.090 1.751
C11–H25 0.965 1.083 5.636
C12–H26 1.132 1.080 -1.449
C15–H27 1.054 1.080 0.973
C16–H28 1.048 1.082 1.192